Bond dissociation enthalpies of CC(C)C1CCN(C)C(=O)C1 (computed, gas phase, 298.15 K, from a machine-learned potential, ±0.02 eV):

bond	radicals formed	bond dissociation enthalpy (eV)
C-C	isopropyl radical, C[CH]C + CN1CC[CH]CC1=O	3.738
C-C	methyl radical, [CH3] + C[CH]C1CCN(C)C(=O)C1	3.798
C-H	CC(C)C1C[CH]N(C)C(=O)C1 + hydrogen atom, [H]	3.940
C-N	CC(C)C1CC[N]C(=O)C1 + methyl radical, [CH3]	3.985
C-H	[CH2]N1CCC(C(C)C)CC1=O + hydrogen atom, [H]	4.053
C-H	CC(C)C1[CH]C(=O)N(C)CC1 + hydrogen atom, [H]	4.069
C-H	C[C](C)C1CCN(C)C(=O)C1 + hydrogen atom, [H]	4.190
C-H	CC(C)[C]1CCN(C)C(=O)C1 + hydrogen atom, [H]	4.214
C-H	CC(C)C1[CH]CN(C)C(=O)C1 + hydrogen atom, [H]	4.312
C-H	[CH2]C(C)C1CCN(C)C(=O)C1 + hydrogen atom, [H]	4.398